Enthalpies of isomers of C7H10O (calculated, isolated molecules, 298.15 K, machine-learned potential, ±0.016 eV):

| isomer | relative enthalpy (eV) |
| --- | --- |
| CC#CCCCC=O | 0.983 |
| C#CC[C@@H](O)CC=C | 1.539 |
| C=CCC(=O)CC=C | 0.534 |
| C=C/C=C/CC(C)=O | 0.226 |
| C=C(C)/C=C/C(C)=O | 0.000 |
| C#CCC(=O)CCC | 0.950 |
| C=CCC(=O)/C=C/C | 0.345 |
| CCCC#CCC=O | 1.096 |